Distorted molecules: computed positions (nm) and forces (kJ/mol/nm, ±9); atoms in the order of the SMILES, hydrogens last

# CN(/C=C/c1ccncc1)C[C@H]1CO1

Energy above the relaxed shape: 52.7 kJ/mol

Positions:
C1 -0.0025 0.2249 0.1483
N2 -0.0649 0.1731 0.0282
C3 -0.0046 0.0649 -0.0295
C4 0.1113 0.0010 0.0001
C5 0.1671 -0.1057 -0.0741
C6 0.2678 -0.1819 -0.0160
C7 0.3200 -0.2899 -0.0857
N8 0.2858 -0.3246 -0.2084
C9 0.1898 -0.2512 -0.2727
C10 0.1303 -0.1429 -0.2010
C11 -0.2102 0.2008 0.0073
C12 -0.3030 0.1233 0.0938
C13 -0.2674 -0.0079 0.1553
O14 -0.2725 0.1123 0.2323
H15 -0.0591 0.3122 0.1795
H16 -0.0051 0.1535 0.2324
H17 0.0999 0.2507 0.1239
H18 -0.0684 0.0266 -0.1196
H19 0.1619 0.0320 0.0958
H20 0.3032 -0.1639 0.0834
H21 0.3978 -0.3510 -0.0446
H22 0.1583 -0.2767 -0.3704
H23 0.0534 -0.0850 -0.2573
H24 -0.2296 0.1783 -0.0979
H25 -0.2243 0.3056 0.0254
H26 -0.4076 0.1376 0.0712
H27 -0.1661 -0.0454 0.1420
H28 -0.3464 -0.0772 0.1815

Forces:
C1 -471 -73 198
N2 -412 -86 457
C3 -1891 -849 -2372
C4 -621 2054 2105
C5 843 -776 337
C6 191 -727 -237
C7 67 409 -36
N8 -972 -67 -1979
C9 686 1050 3842
C10 -953 -462 -3156
C11 1860 -809 -267
C12 -16 -1446 470
C13 129 668 -202
O14 -32 480 84
H15 200 143 51
H16 85 128 -308
H17 185 145 145
H18 1289 606 1512
H19 -335 -454 -1139
H20 70 248 371
H21 232 -147 414
H22 -39 -305 -727
H23 611 -397 579
H24 -184 123 110
H25 -82 584 -44
H26 -262 177 55
H27 -296 -112 -44
H28 119 -104 -219

# CO[C@](O)(CCO)CCCl

Energy above the relaxed shape: 590.0 kJ/mol

Positions:
C1 -0.1781 -0.1748 -0.1008
O2 -0.1224 -0.0422 -0.1035
C3 -0.0017 -0.0061 -0.0516
O4 0.1103 -0.0877 -0.1462
C5 0.0159 -0.0714 0.0966
C6 0.1538 -0.0304 0.1479
O7 0.2615 -0.0817 0.1118
C8 0.0025 0.1438 -0.0595
C9 -0.0988 0.2051 0.0274
Cl10 -0.0824 0.3919 0.0257
H11 -0.2551 -0.1882 -0.1765
H12 -0.1949 -0.2269 -0.0068
H13 -0.0688 -0.2042 -0.1451
H14 0.0966 -0.0099 -0.2146
H15 -0.0053 -0.1826 0.0833
H16 -0.0602 -0.0282 0.1497
H17 0.1510 0.0883 0.1439
H18 0.1417 -0.0691 0.2654
H19 0.2477 -0.0848 -0.0130
H20 0.0092 0.1617 -0.1821
H21 0.1159 0.1588 -0.0380
H22 -0.1911 0.1989 0.0100
H23 -0.0748 0.1913 0.1266

Forces:
C1 5419 -990 -1973
O2 -2714 2468 253
C3 -688 -4385 1598
O4 -1951 4697 -10
C5 2001 -1005 -4689
C6 -6543 3044 6715
O7 4804 -3074 -8487
C8 4294 -1289 -4135
C9 6579 3645 283
Cl10 105 -633 -248
H11 82 488 316
H12 -245 664 173
H13 -2808 -1956 592
H14 1097 -2594 1063
H15 671 1339 365
H16 -1621 938 1665
H17 127 -1755 502
H18 289 1596 -2031
H19 751 -35 4523
H20 -1075 237 2932
H21 -2029 771 352
H22 -6833 -1344 -1738
H23 287 -828 1979

# N#Cc1ccc(C/C=C\C=O)cc1

Energy above the relaxed shape: 179.8 kJ/mol

Positions:
N1 -0.4527 -0.0746 0.2847
C2 -0.3505 -0.0709 0.2303
C3 -0.2474 -0.0618 0.1487
C4 -0.1063 -0.0872 0.2350
C5 0.0159 -0.0826 0.1693
C6 0.0224 -0.0571 0.0325
C7 0.1556 -0.0490 -0.0385
C8 0.1979 0.0943 -0.0530
C9 0.1959 0.1686 -0.1648
C10 0.1518 0.1232 -0.2979
O11 0.0814 0.0268 -0.3198
C12 -0.0959 -0.0359 -0.0386
C13 -0.2185 -0.0405 0.0258
H14 -0.1112 -0.1076 0.3410
H15 0.1071 -0.0998 0.2249
H16 0.1481 -0.0963 -0.1360
H17 0.2305 -0.1015 0.0208
H18 0.2334 0.1419 0.0377
H19 0.2329 0.2702 -0.1605
H20 0.1870 0.1855 -0.3818
H21 -0.0908 -0.0166 -0.1449
H22 -0.3101 -0.0249 -0.0291

Forces:
N1 -171 -115 646
C2 -4304 77 1035
C3 9155 -1688 5898
C4 -2045 519 -2028
C5 -1274 -111 1099
C6 -591 280 -1268
C7 -19 24 -16
C8 -7 -1 -9
C9 2 -42 30
C10 21 33 -4
O11 -22 -22 -2
C12 1459 -175 338
C13 -2053 1044 -4885
H14 -205 16 -9
H15 -5 -15 71
H16 -3 0 1
H17 13 -13 10
H18 6 9 5
H19 4 16 -1
H20 -6 -5 8
H21 -59 -3 45
H22 101 175 -966

# C[S@](=O)CON=O

Energy above the relaxed shape: 380.2 kJ/mol

Positions:
C1 0.1227 0.0127 -0.1081
S2 0.1319 0.0499 0.0713
O3 0.1024 -0.0814 0.1253
C4 -0.0690 0.0688 0.0531
O5 -0.1440 -0.0245 0.0000
N6 -0.1769 -0.0999 0.1191
O7 -0.2311 -0.2035 0.0692
H8 0.1234 0.1102 -0.1695
H9 0.0558 -0.0849 -0.1595
H10 0.2354 -0.0269 -0.1167
H11 -0.1067 0.1087 0.1650
H12 -0.0704 0.1733 -0.0166

Forces:
C1 3156 -1359 -2570
S2 -5114 -751 -2657
O3 1931 -2943 2410
C4 1197 10212 1209
O5 722 -843 1219
N6 -3318 -6155 -4292
O7 1902 3606 3459
H8 -330 -1495 751
H9 1419 3112 2142
H10 -2135 614 -391
H11 1036 -1363 -2804
H12 -467 -2634 1526

# CC(=O)/C=C/c1cccc(CC(C)=O)c1

Energy above the relaxed shape: 50.6 kJ/mol

Positions:
C1 -0.1991 0.3211 -0.2786
C2 -0.0486 0.3417 -0.2697
O3 0.0054 0.4256 -0.3388
C4 0.0288 0.2621 -0.1765
C5 -0.0233 0.1674 -0.0967
C6 0.0454 0.0878 -0.0006
C7 0.1825 0.0961 0.0263
C8 0.2416 0.0161 0.1202
C9 0.1745 -0.0852 0.1848
C10 0.0411 -0.0969 0.1655
C11 -0.0422 -0.2072 0.2335
C12 -0.0962 -0.2990 0.1288
C13 0.0003 -0.4033 0.0758
O14 -0.2148 -0.2958 0.0935
C15 -0.0277 -0.0129 0.0694
H16 -0.2471 0.3362 -0.1841
H17 -0.2414 0.3884 -0.3562
H18 -0.2202 0.2139 -0.3118
H19 0.1319 0.2848 -0.1737
H20 -0.1326 0.1496 -0.1043
H21 0.2396 0.1734 -0.0226
H22 0.3507 0.0309 0.1418
H23 0.2230 -0.1445 0.2557
H24 0.0233 -0.2564 0.3052
H25 -0.1264 -0.1615 0.2871
H26 0.0266 -0.4730 0.1559
H27 -0.0461 -0.4559 -0.0055
H28 0.0865 -0.3577 0.0441
H29 -0.1306 -0.0274 0.0499

Forces:
C1 -28 -1121 -1587
C2 -1011 314 -316
O3 297 197 -185
C4 -329 -552 465
C5 -1520 612 -772
C6 -305 -2102 1307
C7 -280 847 -189
C8 2464 340 -55
C9 -142 871 -114
C10 -3047 -65 -1369
C11 265 1434 129
C12 -1578 -1160 -251
C13 -2013 -505 874
O14 1779 206 401
C15 2619 202 713
H16 -286 119 507
H17 376 -371 644
H18 212 1255 463
H19 946 231 -38
H20 796 46 94
H21 169 -20 -21
H22 -1143 -164 -272
H23 711 -868 884
H24 -106 -314 -46
H25 203 -158 -134
H26 -116 88 -52
H27 -151 -279 -271
H28 2107 1043 -751
H29 -891 -123 -62

# C[C@H](C#N)C[C@H]1CO1

Energy above the relaxed shape: 15.8 kJ/mol

Positions:
C1 -0.0618 -0.1639 0.0808
C2 0.0483 -0.1263 -0.0185
C3 0.1781 -0.1180 0.0497
N4 0.2798 -0.1086 0.1041
C5 0.0199 0.0055 -0.0922
C6 0.0074 0.1234 -0.0003
C7 -0.0758 0.2381 -0.0358
O8 -0.1209 0.1425 0.0606
H9 -0.0720 -0.0881 0.1579
H10 -0.1568 -0.1717 0.0283
H11 -0.0396 -0.2594 0.1281
H12 0.0575 -0.2054 -0.0932
H13 0.1002 0.0246 -0.1637
H14 -0.0731 -0.0054 -0.1480
H15 0.0906 0.1403 0.0673
H16 -0.0499 0.3455 0.0084
H17 -0.1297 0.2367 -0.1296

Forces:
C1 30 -43 7
C2 -4 6 3
C3 14 2 12
N4 -21 0 -11
C5 23 17 7
C6 49 27 7
C7 535 2138 1061
O8 2 105 -73
H9 -1 11 13
H10 -16 0 -7
H11 -9 26 -15
H12 0 -1 2
H13 -3 1 -1
H14 -14 -4 -8
H15 0 -2 -3
H16 -575 -2371 -1008
H17 -11 89 13